# Calculated geometry (gas phase, Å, at the energy minimum)

24
C12H11Cl
H -2.316 1.443 1.700
C 1.236 -0.472 -1.077
H -0.770 0.600 0.505
H -0.828 -2.068 2.084
H -2.545 -1.134 3.419
H 2.388 -2.264 -1.323
Cl 3.634 1.082 -4.585
H 1.587 2.294 -3.039
H 3.700 -1.418 -3.241
C 0.492 -1.023 0.053
C 2.717 0.484 -3.245
C 1.755 1.298 -2.655
H -4.073 2.260 3.156
C 2.950 -0.798 -2.773
H 0.281 1.462 -1.131
C -0.477 -0.410 0.760
H 0.761 -2.037 0.335
C -2.698 0.802 2.485
C 2.209 -1.264 -1.695
C -3.669 1.267 3.282
C -1.151 -1.058 1.861
C -2.132 -0.525 2.623
H -4.078 0.658 4.078
C 1.025 0.819 -1.580

Structure: C=C/C=C\C=C\c1ccc(Cl)cc1

21
C10H10S
H -4.419 -3.446 2.382
C -1.113 -0.607 0.981
C -3.714 -3.150 1.621
C -0.155 -0.168 -0.002
H -3.688 -3.731 0.709
C 1.650 1.369 -0.761
S 1.904 0.644 -2.308
H 2.501 3.031 0.314
H -2.943 -1.533 2.716
C 3.134 1.769 -2.707
H 0.616 1.433 1.117
H 3.633 1.706 -3.659
C 3.347 2.666 -1.700
C -1.937 -1.661 0.805
H 4.079 3.456 -1.752
C 0.670 0.882 0.184
H -1.890 -2.220 -0.124
H -0.112 -0.727 -0.932
C 2.497 2.437 -0.587
H -1.161 -0.050 1.911
C -2.898 -2.100 1.793

Structure: C=C/C=C/C=C/c1cccs1

21
C10H10S
S -2.884 1.660 -1.890
H 2.613 -2.624 3.353
C -0.932 0.369 1.335
C 0.923 -1.167 1.810
C 0.149 -0.499 0.931
H 0.628 1.259 -1.243
H 2.152 -2.189 0.351
C -1.936 1.802 -3.305
C -0.358 1.375 -1.663
H -2.513 1.682 0.979
C -0.608 1.629 -3.036
H 0.163 1.691 -3.789
H 3.543 -3.393 1.953
H 0.322 -0.639 -0.130
C -1.503 1.351 -0.901
C -1.684 1.149 0.530
H -2.402 2.006 -4.253
H 0.756 -1.034 2.874
H -1.176 0.366 2.391
C 1.988 -2.064 1.416
C 2.759 -2.731 2.286

Structure: C=C/C=C/C=C\c1cccs1

21
C10H10S
C 1.053 0.606 -0.306
H 1.939 -1.115 1.493
C 0.201 -2.148 2.029
H -2.872 -3.572 2.605
H -0.757 -0.355 0.154
S -1.082 1.652 -1.772
C 0.306 -0.301 0.355
C 0.872 -1.208 1.325
C -1.218 -2.428 1.948
C 0.573 1.550 -1.290
C 0.571 3.262 -2.875
C -1.812 -3.380 2.681
H -1.241 -3.985 3.374
H 2.117 0.657 -0.102
C 1.329 2.475 -1.970
H 0.985 4.039 -3.498
H 0.764 -2.758 2.726
H -1.820 -1.842 1.266
C -0.752 2.923 -2.873
H 2.393 2.577 -1.817
H -1.550 3.352 -3.455

Structure: C=C/C=C\C=C\c1cccs1

12
C5H6O
H 1.708 0.613 -2.025
O 0.345 1.533 -3.190
H -1.707 -0.124 1.066
H 1.223 -0.328 0.049
C -0.258 0.616 -1.093
C 0.176 -0.043 -0.005
C -0.663 -0.407 1.118
H 0.842 -1.350 2.259
C -0.198 -1.061 2.190
H -1.289 0.925 -1.205
H -0.844 -1.319 3.016
C 0.665 0.944 -2.180

Structure: C=C/C=C/C=O

12
C5H6O
C 0.609 0.240 -0.356
C 0.245 -0.657 -1.294
O -1.221 -2.322 -2.080
H -1.563 -1.438 -0.313
H 0.838 -0.774 -2.191
H -0.961 -0.030 1.151
C -0.068 0.525 0.897
C -0.931 -1.527 -1.210
H 1.279 2.026 1.514
H 1.503 0.827 -0.538
C 0.387 1.458 1.744
H -0.116 1.672 2.674

Structure: C=C/C=C\C=O